# Calculated bond dissociation enthalpy by substituent (isolated molecules, 298.15 K, ±0.02 eV)

substituent	molecule	product	bond dissociation enthalpy (eV)
hydroxy	O=C(NCO)c1cccc(O)c1	O=C(NCO)c1c[c]cc(O)c1 + [H]	4.901
acetamido	CC(=O)Nc1cccc(C(=O)NCO)c1	CC(=O)Nc1c[c]cc(C(=O)NCO)c1 + [H]	4.901
vinyl	C=Cc1cccc(C(=O)NCO)c1	C=Cc1c[c]cc(C(=O)NCO)c1 + [H]	4.897
cyclopropyl	O=C(NCO)c1cccc(C2CC2)c1	O=C(NCO)c1c[c]cc(C2CC2)c1 + [H]	4.840
methoxy	COc1cccc(C(=O)NCO)c1	COc1c[c]cc(C(=O)NCO)c1 + [H]	4.897
carboxy	O=C(O)c1cccc(C(=O)NCO)c1	O=C(O)c1c[c]cc(C(=O)NCO)c1 + [H]	4.913
methyl	Cc1cccc(C(=O)NCO)c1	Cc1c[c]cc(C(=O)NCO)c1 + [H]	4.891
dimethylamino	CN(C)c1cccc(C(=O)NCO)c1	CN(C)c1c[c]cc(C(=O)NCO)c1 + [H]	4.877
acetoxy	CC(=O)Oc1cccc(C(=O)NCO)c1	CC(=O)Oc1c[c]cc(C(=O)NCO)c1 + [H]	4.909
methylsulfonyl	CS(=O)(=O)c1cccc(C(=O)NCO)c1	CS(=O)(=O)c1c[c]cc(C(=O)NCO)c1 + [H]	4.920
hydroxymethyl	O=C(NCO)c1cccc(CO)c1	O=C(NCO)c1c[c]cc(CO)c1 + [H]	4.893
trifluoromethyl	O=C(NCO)c1cccc(C(F)(F)F)c1	O=C(NCO)c1c[c]cc(C(F)(F)F)c1 + [H]	4.913
H	O=C(NCO)c1ccccc1	O=C(NCO)c1c[c]ccc1 + [H]	4.896
nitro	O=C(NCO)c1cccc([N+](=O)[O-])c1	O=C(NCO)c1c[c]cc([N+](=O)[O-])c1 + [H]	4.933
isopropyl	CC(C)c1cccc(C(=O)NCO)c1	CC(C)c1c[c]cc(C(=O)NCO)c1 + [H]	4.889
methylthio	CSc1cccc(C(=O)NCO)c1	CSc1c[c]cc(C(=O)NCO)c1 + [H]	4.896
mercapto	O=C(NCO)c1cccc(S)c1	O=C(NCO)c1c[c]cc(S)c1 + [H]	4.901
chloro	O=C(NCO)c1cccc(Cl)c1	O=C(NCO)c1c[c]cc(Cl)c1 + [H]	4.906
bromo	O=C(NCO)c1cccc(Br)c1	O=C(NCO)c1c[c]cc(Br)c1 + [H]	4.902
ethynyl	C#Cc1cccc(C(=O)NCO)c1	C#Cc1c[c]cc(C(=O)NCO)c1 + [H]	4.907

substituent	molecule	product	bond dissociation enthalpy (eV)
hydroxymethyl	OCc1ccc2cc(F)oc2c1	OCc1[c]cc2cc(F)oc2c1 + [H]	4.926
H	Fc1cc2ccccc2o1	Fc1cc2c[c]ccc2o1 + [H]	4.910
cyclopropyl	Fc1cc2ccc(C3CC3)cc2o1	Fc1cc2c[c]c(C3CC3)cc2o1 + [H]	4.884
vinyl	C=Cc1ccc2cc(F)oc2c1	C=Cc1[c]cc2cc(F)oc2c1 + [H]	4.885
trifluoromethyl	Fc1cc2ccc(C(F)(F)F)cc2o1	Fc1cc2c[c]c(C(F)(F)F)cc2o1 + [H]	4.972
acetamido	CC(=O)Nc1ccc2cc(F)oc2c1	CC(=O)Nc1[c]cc2cc(F)oc2c1 + [H]	4.920
amino	Nc1ccc2cc(F)oc2c1	Nc1[c]cc2cc(F)oc2c1 + [H]	4.932
hydroxy	Oc1ccc2cc(F)oc2c1	Oc1[c]cc2cc(F)oc2c1 + [H]	4.934
aminomethyl	NCc1ccc2cc(F)oc2c1	NCc1[c]cc2cc(F)oc2c1 + [H]	4.892
ethynyl	C#Cc1ccc2cc(F)oc2c1	C#Cc1[c]cc2cc(F)oc2c1 + [H]	4.963
dimethylamino	CN(C)c1ccc2cc(F)oc2c1	CN(C)c1[c]cc2cc(F)oc2c1 + [H]	4.838
nitro	O=[N+]([O-])c1ccc2cc(F)oc2c1	O=[N+]([O-])c1[c]cc2cc(F)oc2c1 + [H]	5.027
methoxycarbonyl	COC(=O)c1ccc2cc(F)oc2c1	COC(=O)c1[c]cc2cc(F)oc2c1 + [H]	4.954
mercapto	Fc1cc2ccc(S)cc2o1	Fc1cc2c[c]c(S)cc2o1 + [H]	4.912
phenyl	Fc1cc2ccc(-c3ccccc3)cc2o1	Fc1cc2c[c]c(-c3ccccc3)cc2o1 + [H]	4.900
methyl	Cc1ccc2cc(F)oc2c1	Cc1[c]cc2cc(F)oc2c1 + [H]	4.903
acetyl	CC(=O)c1ccc2cc(F)oc2c1	CC(=O)c1[c]cc2cc(F)oc2c1 + [H]	4.873
tert-butyl	CC(C)(C)c1ccc2cc(F)oc2c1	CC(C)(C)c1[c]cc2cc(F)oc2c1 + [H]	4.851
cyano	N#Cc1ccc2cc(F)oc2c1	N#Cc1[c]cc2cc(F)oc2c1 + [H]	4.987
acetoxy	CC(=O)Oc1ccc2cc(F)oc2c1	CC(=O)Oc1[c]cc2cc(F)oc2c1 + [H]	4.956

substituent	molecule	product	bond dissociation enthalpy (eV)
cyclopropyl	CC(=O)NCNCC1CC1	CC(=O)N[CH]NCC1CC1 + [H]	3.912
aminomethyl	CC(=O)NCNCCN	CC(=O)N[CH]NCCN + [H]	4.011
methoxy	COCNCNC(C)=O	COCN[CH]NC(C)=O + [H]	4.021
chloro	CC(=O)NCNCCl	CC(=O)N[CH]NCCl + [H]	4.203
acetoxy	CC(=O)NCNCOC(C)=O	CC(=O)N[CH]NCOC(C)=O + [H]	4.087
mercapto	CC(=O)NCNCS	CC(=O)N[CH]NCS + [H]	4.124
formyl	CC(=O)NCNCC=O	CC(=O)N[CH]NCC=O + [H]	4.118
acetamido	CC(=O)NCNCNC(C)=O	CC(=O)N[CH]NCNC(C)=O + [H]	4.078
hydroxy	CC(=O)NCNCO	CC(=O)N[CH]NCO + [H]	4.113
carbamoyl	CC(=O)NCNCC(N)=O	CC(=O)N[CH]NCC(N)=O + [H]	3.912
amino	CC(=O)NCNCN	CC(=O)N[CH]NCN + [H]	4.051
isopropyl	CC(=O)NCNCC(C)C	CC(=O)N[CH]NCC(C)C + [H]	4.025
acetyl	CC(=O)CNCNC(C)=O	CC(=O)CN[CH]NC(C)=O + [H]	4.146
phenyl	CC(=O)NCNCc1ccccc1	CC(=O)N[CH]NCc1ccccc1 + [H]	4.114
methoxycarbonyl	COC(=O)CNCNC(C)=O	COC(=O)CN[CH]NC(C)=O + [H]	4.118
nitro	CC(=O)NCNC[N+](=O)[O-]	CC(=O)N[CH]NC[N+](=O)[O-] + [H]	4.138
H	CNCNC(C)=O	CN[CH]NC(C)=O + [H]	3.902
ethyl	CCCNCNC(C)=O	CCCN[CH]NC(C)=O + [H]	3.892
methylsulfonyl	CC(=O)NCNCS(C)(=O)=O	CC(=O)N[CH]NCS(C)(=O)=O + [H]	4.062
bromo	CC(=O)NCNCBr	CC(=O)N[CH]NCBr + [H]	4.054